Conformers, calculated (gas phase, atoms numbered as in the SMILES, hydrogens last, ±0.4 kJ/mol):

**NC[C@](F)(CO)[C@H]1S[C@](Cl)(NO)C[C@@H]1Cl**

{"conformer": "1", "shape": "H16-N1-C2-C3 -79°; N1-C2-C3-F4 161°; C2-C3-C5-O6 51°; C3-C5-O6-H22 61°; C2-C3-C7-S8 -63°", "delta_e_kj_per_mol": 0.00}
{"conformer": "2", "shape": "H16-N1-C2-C3 174°; N1-C2-C3-F4 53°; C2-C3-C5-O6 62°; C3-C5-O6-H22 -38°; C2-C3-C7-S8 -72°; hydrogen bond O6-H···N1 1.93 Å", "delta_e_kj_per_mol": 3.75}
{"conformer": "3", "shape": "H16-N1-C2-C3 -89°; N1-C2-C3-F4 172°; C2-C3-C5-O6 179°; C3-C5-O6-H22 88°; C2-C3-C7-S8 -59°", "delta_e_kj_per_mol": 7.63}
{"conformer": "4", "shape": "H16-N1-C2-C3 54°; N1-C2-C3-F4 -58°; C2-C3-C5-O6 174°; C3-C5-O6-H22 -62°; C2-C3-C7-S8 -83°", "delta_e_kj_per_mol": 8.10}
{"conformer": "5", "shape": "H16-N1-C2-C3 -162°; N1-C2-C3-F4 -178°; C2-C3-C5-O6 -60°; C3-C5-O6-H22 36°; C2-C3-C7-S8 -38°; hydrogen bond O6-H···N1 1.94 Å", "delta_e_kj_per_mol": 8.87}

**NC[C@](F)(CO)[C@H]1S[C@@](Cl)(NO)C[C@H]1Cl**

{"conformer": "1", "shape": "H16-N1-C2-C3 -70°; N1-C2-C3-F4 62°; C2-C3-C5-O6 -180°; C3-C5-O6-H22 -71°; C2-C3-C7-S8 -40°", "delta_e_kj_per_mol": 0.00}
{"conformer": "2", "shape": "H16-N1-C2-C3 179°; N1-C2-C3-F4 72°; C2-C3-C5-O6 -51°; C3-C5-O6-H22 76°; C2-C3-C7-S8 48°; hydrogen bond N11-H···O6 2.14 Å", "delta_e_kj_per_mol": 3.86}
{"conformer": "3", "shape": "H16-N1-C2-C3 69°; N1-C2-C3-F4 57°; C2-C3-C5-O6 179°; C3-C5-O6-H22 -65°; C2-C3-C7-S8 -40°", "delta_e_kj_per_mol": 5.04}
{"conformer": "4", "shape": "H16-N1-C2-C3 -68°; N1-C2-C3-F4 59°; C2-C3-C5-O6 63°; C3-C5-O6-H22 -43°; C2-C3-C7-S8 -170°; hydrogen bond O6-H···N1 1.93 Å", "delta_e_kj_per_mol": 8.25}
{"conformer": "5", "shape": "H16-N1-C2-C3 -63°; N1-C2-C3-F4 75°; C2-C3-C5-O6 -46°; C3-C5-O6-H22 74°; C2-C3-C7-S8 -167°; hydrogen bond O6-H···N1 2.26 Å", "delta_e_kj_per_mol": 9.64}

**F[C@H]1CNCCC[C@H]1Cc1ccc2c(c1)CNCC2**

{"conformer": "1", "shape": "C7-C8-C9-C10 -172°; C8-C9-C10-C11 75°", "delta_e_kj_per_mol": 0.00}
{"conformer": "2", "shape": "C7-C8-C9-C10 -176°; C8-C9-C10-C11 -102°", "delta_e_kj_per_mol": 0.32}
{"conformer": "3", "shape": "C7-C8-C9-C10 -172°; C8-C9-C10-C11 -99°", "delta_e_kj_per_mol": 0.52}
{"conformer": "4", "shape": "C7-C8-C9-C10 -67°; C8-C9-C10-C11 -72°", "delta_e_kj_per_mol": 1.78}
{"conformer": "5", "shape": "C7-C8-C9-C10 -67°; C8-C9-C10-C11 108°", "delta_e_kj_per_mol": 1.98}

**F[C@H]1CNCCC[C@@H]1Cc1ccc2c(c1)CNCC2**

{"conformer": "1", "shape": "C7-C8-C9-C10 56°; C8-C9-C10-C11 -109°", "delta_e_kj_per_mol": 0.00}
{"conformer": "2", "shape": "C7-C8-C9-C10 168°; C8-C9-C10-C11 -64°", "delta_e_kj_per_mol": 0.05}
{"conformer": "3", "shape": "C7-C8-C9-C10 -70°; C8-C9-C10-C11 -91°", "delta_e_kj_per_mol": 0.65}
{"conformer": "4", "shape": "C7-C8-C9-C10 166°; C8-C9-C10-C11 -69°", "delta_e_kj_per_mol": 0.67}
{"conformer": "5", "shape": "C7-C8-C9-C10 57°; C8-C9-C10-C11 -103°", "delta_e_kj_per_mol": 1.07}

**NC[C@H]1CCC[C@](F)(S)NC1**

{"conformer": "1", "shape": "H12-N1-C2-C3 -55°; N1-C2-C3-C4 168°; C6-C7-S9-H23 72°", "delta_e_kj_per_mol": 0.00}
{"conformer": "2", "shape": "H12-N1-C2-C3 67°; N1-C2-C3-C4 58°; C6-C7-S9-H23 72°", "delta_e_kj_per_mol": 0.03}
{"conformer": "3", "shape": "H12-N1-C2-C3 74°; N1-C2-C3-C4 -67°; C6-C7-S9-H23 72°", "delta_e_kj_per_mol": 0.30}
{"conformer": "4", "shape": "H12-N1-C2-C3 -59°; N1-C2-C3-C4 -66°; C6-C7-S9-H23 72°", "delta_e_kj_per_mol": 2.80}
{"conformer": "5", "shape": "H12-N1-C2-C3 69°; N1-C2-C3-C4 60°; C6-C7-S9-H23 -74°", "delta_e_kj_per_mol": 4.37}

**NC[C@H]1CCC[C@@](F)(S)NC1**

{"conformer": "1", "shape": "H12-N1-C2-C3 172°; N1-C2-C3-C4 173°; C6-C7-S9-H23 -72°", "delta_e_kj_per_mol": 0.00}
{"conformer": "2", "shape": "H12-N1-C2-C3 172°; N1-C2-C3-C4 173°; C6-C7-S9-H23 76°", "delta_e_kj_per_mol": 4.05}
{"conformer": "3", "shape": "H12-N1-C2-C3 174°; N1-C2-C3-C4 59°; C6-C7-S9-H23 -72°", "delta_e_kj_per_mol": 5.17}
{"conformer": "4", "shape": "H12-N1-C2-C3 173°; N1-C2-C3-C4 58°; C6-C7-S9-H23 70°", "delta_e_kj_per_mol": 5.31}
{"conformer": "5", "shape": "H12-N1-C2-C3 -175°; N1-C2-C3-C4 -58°; C6-C7-S9-H23 69°", "delta_e_kj_per_mol": 5.75}